Conformers, calculated (gas phase, atoms numbered as in the SMILES, hydrogens last, machine-learned potential, ±0.004 eV)

C#CCCC(=O)OC[S@@](C)=O

| conformer | shape | relative energy (eV) |
| --- | --- | --- |
| 1 | C2-C3-C4-C5 -64°; C3-C4-C5-O6 -57°; C4-C5-O7-C8 -178°; C5-O7-C8-S9 83°; O7-C8-S9-C10 61° | 0.000 |
| 2 | C2-C3-C4-C5 -180°; C3-C4-C5-O6 -1°; C4-C5-O7-C8 179°; C5-O7-C8-S9 90°; O7-C8-S9-C10 64° | 0.002 |
| 3 | C2-C3-C4-C5 -180°; C3-C4-C5-O6 2°; C4-C5-O7-C8 179°; C5-O7-C8-S9 -84°; O7-C8-S9-C10 171° | 0.002 |
| 4 | C2-C3-C4-C5 180°; C3-C4-C5-O6 -3°; C4-C5-O7-C8 -178°; C5-O7-C8-S9 -106°; O7-C8-S9-C10 75° | 0.016 |
| 5 | C2-C3-C4-C5 -179°; C3-C4-C5-O6 3°; C4-C5-O7-C8 -179°; C5-O7-C8-S9 176°; O7-C8-S9-C10 66° | 0.033 |

C#CCCOC(=O)CC(C)=O

| conformer | shape | relative energy (eV) |
| --- | --- | --- |
| 1 | C2-C3-C4-O5 174°; C3-C4-O5-C6 79°; C4-O5-C6-O7 6°; O5-C6-C8-C9 81°; C6-C8-C9-C10 -179° | 0.000 |
| 2 | C2-C3-C4-O5 59°; C3-C4-O5-C6 78°; C4-O5-C6-O7 1°; O5-C6-C8-C9 71°; C6-C8-C9-C10 37° | 0.003 |
| 3 | C2-C3-C4-O5 176°; C3-C4-O5-C6 82°; C4-O5-C6-O7 0°; O5-C6-C8-C9 176°; C6-C8-C9-C10 72° | 0.024 |
| 4 | C2-C3-C4-O5 -175°; C3-C4-O5-C6 -81°; C4-O5-C6-O7 1°; O5-C6-C8-C9 180°; C6-C8-C9-C10 68° | 0.029 |
| 5 | C2-C3-C4-O5 175°; C3-C4-O5-C6 82°; C4-O5-C6-O7 1°; O5-C6-C8-C9 88°; C6-C8-C9-C10 47° | 0.035 |

C#CCCOC(=O)CC1CC1

| conformer | shape | relative energy (eV) |
| --- | --- | --- |
| 1 | C2-C3-C4-O5 59°; C3-C4-O5-C6 77°; C4-O5-C6-O7 4°; O5-C6-C8-C9 70°; C6-C8-C9-C10 146° | 0.000 |
| 2 | C2-C3-C4-O5 176°; C3-C4-O5-C6 82°; C4-O5-C6-O7 -1°; O5-C6-C8-C9 172°; C6-C8-C9-C10 -86° | 0.003 |
| 3 | C2-C3-C4-O5 175°; C3-C4-O5-C6 81°; C4-O5-C6-O7 0°; O5-C6-C8-C9 -167°; C6-C8-C9-C10 156° | 0.004 |
| 4 | C2-C3-C4-O5 59°; C3-C4-O5-C6 79°; C4-O5-C6-O7 1°; O5-C6-C8-C9 175°; C6-C8-C9-C10 -86° | 0.014 |
| 5 | C2-C3-C4-O5 -179°; C3-C4-O5-C6 177°; C4-O5-C6-O7 1°; O5-C6-C8-C9 -173°; C6-C8-C9-C10 157° | 0.015 |

C#CCCOC(=O)CCC

| conformer | shape | relative energy (eV) |
| --- | --- | --- |
| 1 | C2-C3-C4-O5 174°; C3-C4-O5-C6 82°; C4-O5-C6-O7 -1°; O5-C6-C8-C9 164°; C6-C8-C9-C10 -69° | 0.000 |
| 2 | C2-C3-C4-O5 174°; C3-C4-O5-C6 81°; C4-O5-C6-O7 1°; O5-C6-C8-C9 -165°; C6-C8-C9-C10 70° | 0.001 |
| 3 | C2-C3-C4-O5 -174°; C3-C4-O5-C6 -81°; C4-O5-C6-O7 0°; O5-C6-C8-C9 179°; C6-C8-C9-C10 180° | 0.007 |
| 4 | C2-C3-C4-O5 -180°; C3-C4-O5-C6 -179°; C4-O5-C6-O7 -1°; O5-C6-C8-C9 166°; C6-C8-C9-C10 -70° | 0.011 |
| 5 | C2-C3-C4-O5 180°; C3-C4-O5-C6 179°; C4-O5-C6-O7 0°; O5-C6-C8-C9 -179°; C6-C8-C9-C10 -179° | 0.017 |

C#CCCOC(=O)CCc1ccccc1

| conformer | shape | relative energy (eV) |
| --- | --- | --- |
| 1 | C2-C3-C4-O5 59°; C3-C4-O5-C6 79°; C4-O5-C6-O7 3°; O5-C6-C8-C9 130°; C6-C8-C9-C10 -62° | 0.000 |
| 2 | C2-C3-C4-O5 66°; C3-C4-O5-C6 85°; C4-O5-C6-O7 0°; O5-C6-C8-C9 65°; C6-C8-C9-C10 60° | 0.010 |
| 3 | C2-C3-C4-O5 176°; C3-C4-O5-C6 82°; C4-O5-C6-O7 0°; O5-C6-C8-C9 -144°; C6-C8-C9-C10 68° | 0.017 |
| 4 | C2-C3-C4-O5 179°; C3-C4-O5-C6 176°; C4-O5-C6-O7 0°; O5-C6-C8-C9 138°; C6-C8-C9-C10 -67° | 0.023 |
| 5 | C2-C3-C4-O5 -60°; C3-C4-O5-C6 -79°; C4-O5-C6-O7 -1°; O5-C6-C8-C9 178°; C6-C8-C9-C10 -179° | 0.048 |

C#CCCOC(=O)COC(F)(F)F

| conformer | shape | relative energy (eV) |
| --- | --- | --- |
| 1 | C2-C3-C4-O5 175°; C3-C4-O5-C6 81°; C4-O5-C6-O7 3°; O5-C6-C8-O9 22°; C6-C8-O9-C10 86° | 0.000 |
| 2 | C2-C3-C4-O5 -175°; C3-C4-O5-C6 -81°; C4-O5-C6-O7 1°; O5-C6-C8-O9 -174°; C6-C8-O9-C10 92° | 0.000 |
| 3 | C2-C3-C4-O5 -60°; C3-C4-O5-C6 -79°; C4-O5-C6-O7 -1°; O5-C6-C8-O9 -178°; C6-C8-O9-C10 95° | 0.005 |
| 4 | C2-C3-C4-O5 -180°; C3-C4-O5-C6 -180°; C4-O5-C6-O7 -1°; O5-C6-C8-O9 -16°; C6-C8-O9-C10 -89° | 0.009 |
| 5 | C2-C3-C4-O5 -179°; C3-C4-O5-C6 179°; C4-O5-C6-O7 0°; O5-C6-C8-O9 176°; C6-C8-O9-C10 -93° | 0.015 |